Computed forces (±0.00018 hartree/bohr), one bond to hydrogen stretched or pressed. Atoms in the order of the SMILES, hydrogens last

| molecule | bond | relaxed length (bohr) | length (bohr) | force on H, away from its neighbour (hartree/bohr) | energy above the relaxed shape (hartree) |
| --- | --- | --- | --- | --- | --- |
| C[S@@](=O)c1cncs1 | C1–H9 | 2.056 | 1.891 | 0.0731 | 0.0055 |